**Proton affinities, computed (gas phase, 298.15 K, ±0.4 kcal/mol)**

CC(C)(N)CC(N)=O

ion formed,atom,proton affinity (kcal/mol)
CC(C)([NH3+])CC(N)=O,N,232.8

CC(C)(N)CCO

ion formed,atom,proton affinity (kcal/mol)
CC(C)([NH3+])CCO,N,231.0

CC(C)(N)CF

ion formed,atom,proton affinity (kcal/mol)
CC(C)([NH3+])CF,N,219.2

CC(C)(N)CS

ion formed,atom,proton affinity (kcal/mol)
CC(C)([NH3+])CS,N,222.8

CC(C)(N)CS(C)(=O)=O

ion formed,atom,proton affinity (kcal/mol)
CC(C)([NH3+])CS(C)(=O)=O,N,225.2

CC(C)(N)C[N+](=O)[O-]

ion formed,atom,proton affinity (kcal/mol)
CC(C)([NH3+])C[N+](=O)[O-],N,217.2

CC(C)(O)CBr

ion formed,atom,proton affinity (kcal/mol)
CC(C)([OH2+])CBr,O,191.2

CC(C)(O)CC#N

ion formed,atom,proton affinity (kcal/mol)
CC(C)(O)CC#[NH+],N,193.5
CC(C)([OH2+])CC#N,O,184.9

CC(C)(O)CC=O

ion formed,atom,proton affinity (kcal/mol)
CC(C)([OH2+])CC=O,O,202.8
CC(C)(O)CC=[OH+],O,202.7

CC(C)(O)CCl

ion formed,atom,proton affinity (kcal/mol)
CC(C)([OH2+])CCl,O,190.6

CC(C)(O)CN

ion formed,atom,proton affinity (kcal/mol)
CC(C)(O)C[NH3+],N,222.8